## Computed electron affinities of radicals (isolated molecules, 298.15 K, ±0.02 eV)

radical	anion	electron affinity (eV)
NC(=O)c1ccncc1C([O])=O	NC(=O)c1ccncc1C(=O)[O-]	4.509